Computed geometry and vibrations of NS(=O)(=O)[C@@H]1C[C@@H](C(=O)Nc2ccccc2)NCN1, C11H16N4O3S (gas phase, Å, at the energy minimum)

Vibrational wavenumbers, cm⁻¹: 26, 33, 47, 64, 81, 90, 139, 181, 202, 214, 240, 253, 258, 284, 334, 345, 390, 414, 424, 436, 450, 487, 517, 534, 553, 581, 604, 625, 638, 664, 697, 714, 740, 768, 778, 821, 849, 868, 885, 898, 922, 923, 926, 986, 987, 996, 1006, 1016, 1050, 1074, 1084, 1099, 1110, 1142, 1161, 1170, 1173, 1197, 1198, 1226, 1250, 1269, 1288, 1289, 1318, 1336, 1341, 1357, 1383, 1388, 1396, 1419, 1478, 1479, 1496, 1504, 1525, 1534, 1579, 1590, 1644, 1654, 1749, 3031, 3051, 3064, 3075, 3112, 3128, 3169, 3186, 3196, 3210, 3252, 3466, 3537, 3538, 3558, 3652
Zero-point energy: 178.8 kcal/mol
Entropy at 298.15 K (vibrations below 60 cm^-1 counted as 60): 558.6 J/(mol K)
Rotational constants (GHz): 1.043, 0.141, 0.132

35
NS(=O)(=O)[C@@H]1C[C@@H](C(=O)Nc2ccccc2)NCN1 C11H16N4O3S
N -1.629 3.023 0.601
N -0.778 1.270 -0.792
C -0.863 2.704 -0.607
O 1.502 2.998 1.663
H -1.386 3.149 -1.450
C 0.790 -3.808 -3.631
C 0.454 -2.481 -1.642
C -1.108 2.462 1.821
H -1.728 0.910 -0.837
O 0.191 -1.571 1.154
H -1.826 2.629 2.626
H 0.159 3.092 -0.581
C 0.920 -4.831 -1.466
H 1.201 -5.894 -3.312
H 0.060 -0.448 -1.765
H -0.252 0.598 2.521
H 1.393 2.370 4.077
S 0.339 3.388 2.405
H 0.369 -1.705 -3.644
C 0.991 -4.941 -2.849
H 1.076 -5.704 -0.848
N 0.517 2.855 3.949
H -1.771 4.021 0.700
N 0.185 -1.209 -1.112
C 0.523 -2.586 -3.034
H 0.842 -3.874 -4.709
C -0.107 0.670 0.364
C 0.092 -0.832 0.191
C 0.652 -3.613 -0.851
H -1.785 0.453 1.682
H 0.377 3.599 4.617
H 0.894 1.106 0.400
C -0.824 0.971 1.675
O -0.068 4.761 2.461
H 0.597 -3.530 0.221